Calculated enthalpies of isomers of C9H13NO (isolated molecules, 298.15 K, ±0.2 kcal/mol)

isomer	ΔH relative to the lowest isomer listed (kcal/mol)
C#C[C@@H]1CCC[C@@H](C(C)=O)N1	0.0
C#C[C@@H]1CCC[C@H](C(C)=O)N1	0.9